# Computed reaction thermochemistry (gas phase, 298.15 K, from a machine-learned potential, ±0.8 kcal/mol)

reaction                                                                                         type                                             ΔH (kcal/mol)  Gibbs energy of reaction (kcal/mol)
C=CC(NC(C)=O)OC(=O)CC(=O)O + 1,3-butadiene (C=CC=C) = CC(=O)NC(OC(=O)CC(=O)O)C1CC=CCC1           Diels-Alder reaction with 1,3-butadiene          -42.2          -27.2
C=CC(NC(C)=O)OC(=O)CC(=O)O + hydrogen chloride (Cl) = CC(=O)NC(OC(=O)CC(=O)O)C(C)Cl              addition of hydrogen chloride to the C=C bond    -18.7          -8.2
N#Cc1nc(C(N)=O)co1 + nitric acid (O[N+](=O)[O-]) = N#Cc1nc(C(N)=O)c([N+](=O)[O-])o1 + water (O)  nitration of the aromatic ring with nitric acid  -12.4          -11.3
N#Cc1nc(C(N)=O)co1 + methane (C) = hydrogen cyanide (C#N) + Cc1nc(C(N)=O)co1                     exchange of groups with methane                  -3.3           -4.1